Calculated deprotonation enthalpies (isolated molecules, 298.15 K, from a machine-learned potential, ±0.02 eV)

CC(C)C1CCCC(C=O)N1:

ion formed,atom,deprotonation enthalpy (eV)
CC(C)C1CCC[C-](C=O)N1,C,15.597
CC(C)C1CCCC(C=O)[N-]1,N,16.264

COC(=S)C[N+](=O)[O-]:

ion formed,atom,deprotonation enthalpy (eV)
COC(=S)[CH-][N+](=O)[O-],C,14.261

CC(C)c1cc(F)n[nH]1:

ion formed,atom,deprotonation enthalpy (eV)
CC(C)c1cc(F)n[n-]1,N,15.068